## Calculated conformers (isolated molecules, atoms numbered as in the SMILES, hydrogens last, ±0.4 kJ/mol)

### C[Si](C)(C)c1ccc(NC(=O)Nc2cccc3ccccc23)cn1

| conformer | shape | relative energy (kJ/mol) |
| --- | --- | --- |
| 1 | C1-Si2-C5-C6 2°; C7-C8-N9-C10 -10°; C8-N9-C10-O11 9°; N9-C10-N12-C13 -10°; C10-N12-C13-C14 -107° | 0.0 |
| 2 | C1-Si2-C5-C6 5°; C7-C8-N9-C10 0°; C8-N9-C10-O11 4°; N9-C10-N12-C13 -13°; C10-N12-C13-C14 -104° | 0.1 |
| 3 | C1-Si2-C5-C6 119°; C7-C8-N9-C10 -1°; C8-N9-C10-O11 2°; N9-C10-N12-C13 -11°; C10-N12-C13-C14 75° | 1.2 |
| 4 | C1-Si2-C5-C6 124°; C7-C8-N9-C10 6°; C8-N9-C10-O11 2°; N9-C10-N12-C13 -5°; C10-N12-C13-C14 65° | 1.5 |
| 5 | C1-Si2-C5-C6 0°; C7-C8-N9-C10 -170°; C8-N9-C10-O11 -6°; N9-C10-N12-C13 13°; C10-N12-C13-C14 105° | 5.1 |

### C=C[C@@H](CO)O/C=C/OC(F)(F)F

| conformer | shape | relative energy (kJ/mol) |
| --- | --- | --- |
| 1 | C1-C2-C3-C4 104°; C2-C3-C4-O5 -179°; C3-C4-O5-H20 -56°; C2-C3-O6-C7 75°; C3-O6-C7-C8 -4° | 0.0 |
| 2 | C1-C2-C3-C4 112°; C2-C3-C4-O5 60°; C3-C4-O5-H20 60°; C2-C3-O6-C7 72°; C3-O6-C7-C8 3° | 3.0 |
| 3 | C1-C2-C3-C4 118°; C2-C3-C4-O5 -180°; C3-C4-O5-H20 -56°; C2-C3-O6-C7 72°; C3-O6-C7-C8 -153° | 3.2 |
| 4 | C1-C2-C3-C4 125°; C2-C3-C4-O5 60°; C3-C4-O5-H20 58°; C2-C3-O6-C7 66°; C3-O6-C7-C8 159° | 5.4 |
| 5 | C1-C2-C3-C4 120°; C2-C3-C4-O5 180°; C3-C4-O5-H20 -53°; C2-C3-O6-C7 71°; C3-O6-C7-C8 163° | 11.4 |

### FCN[C@@H]1CC[C@@H](C(F)(F)F)N1

| conformer | shape | relative energy (kJ/mol) |
| --- | --- | --- |
| 1 | F1-C2-N3-C4 -61°; C2-N3-C4-C5 -164°; C6-C7-C8-F9 -64° | 0.0 |
| 2 | F1-C2-N3-C4 64°; C2-N3-C4-C5 -79°; C6-C7-C8-F9 178° | 4.4 |
| 3 | F1-C2-N3-C4 62°; C2-N3-C4-C5 176°; C6-C7-C8-F9 -68° | 6.2 |
| 4 | F1-C2-N3-C4 -65°; C2-N3-C4-C5 -170°; C6-C7-C8-F9 -67° | 6.4 |
| 5 | F1-C2-N3-C4 -74°; C2-N3-C4-C5 48°; C6-C7-C8-F9 58° | 10.1 |

### FCN[C@@H]1CC[C@H](C(F)(F)F)N1

| conformer | shape | relative energy (kJ/mol) |
| --- | --- | --- |
| 1 | F1-C2-N3-C4 -60°; C2-N3-C4-C5 -162°; C6-C7-C8-F9 67° | 0.0 |
| 2 | F1-C2-N3-C4 -64°; C2-N3-C4-C5 -169°; C6-C7-C8-F9 -173° | 1.1 |
| 3 | F1-C2-N3-C4 64°; C2-N3-C4-C5 -77°; C6-C7-C8-F9 67° | 3.9 |
| 4 | F1-C2-N3-C4 -61°; C2-N3-C4-C5 -82°; C6-C7-C8-F9 180° | 6.4 |
| 5 | F1-C2-N3-C4 67°; C2-N3-C4-C5 -81°; C6-C7-C8-F9 -57° | 6.9 |

### C=CC[C@@H](Br)CBr

| conformer | shape | relative energy (kJ/mol) |
| --- | --- | --- |
| 1 | C1-C2-C3-C4 -114°; C2-C3-C4-Br5 -65°; C3-C4-C6-Br7 65° | 0.0 |
| 2 | C1-C2-C3-C4 117°; C2-C3-C4-Br5 65°; C3-C4-C6-Br7 68° | 2.6 |
| 3 | C1-C2-C3-C4 -119°; C2-C3-C4-Br5 69°; C3-C4-C6-Br7 68° | 3.7 |
| 4 | C1-C2-C3-C4 110°; C2-C3-C4-Br5 -71°; C3-C4-C6-Br7 62° | 3.9 |
| 5 | C1-C2-C3-C4 114°; C2-C3-C4-Br5 175°; C3-C4-C6-Br7 -57° | 6.9 |

### CC[C@@H]1CC[C@H]2CSCS[C@H]2C1

| conformer | shape | relative energy (kJ/mol) |
| --- | --- | --- |
| 1 | C1-C2-C3-C4 -176°; C2 on C3 axial; C7 on C6 axial; S10 on C11 equatorial; C5 on C6 equatorial; C12 on C11 axial | 0.0 |
| 2 | C1-C2-C3-C4 -65°; C2 on C3 axial; C7 on C6 axial; S10 on C11 equatorial; C5 on C6 equatorial; C12 on C11 axial | 0.2 |
| 3 | C1-C2-C3-C4 -174° | 3.2 |
| 4 | C1-C2-C3-C4 -63° | 3.2 |
| 5 | C1-C2-C3-C4 62° | 6.8 |